## Reaction enthalpies from bond strengths (computed, isolated molecules, 298.15 K, bond dissociation enthalpies in kcal/mol, from a machine-learned potential, ±0.6 kcal/mol)

C#Cc1cccc(C(C)C)n1 + BrBr -> CC(C)Br + C#Cc1cccc(Br)n1
Broken: C-C in C#Cc1cccc(C(C)C)n1 98.3, Br-Br in BrBr 46.0
Formed: C-Br in CC(C)Br 71.2, C-Br in C#Cc1cccc(Br)n1 77.2
ΔH = 144.3 - 148.4 = -4.1 kcal/mol

C=CC(=C)OC(F)(F)F + ClCl -> Cl + C=C(C=CCl)OC(F)(F)F
Broken: H-C in C=CC(=C)OC(F)(F)F 112.8, Cl-Cl in ClCl 57.8
Formed: H-Cl in Cl 103.0, C-Cl in C=C(C=CCl)OC(F)(F)F 95.9
ΔH = 170.6 - 198.9 = -28.3 kcal/mol

O=C=C(CC1CO1)OC(F)(F)F + ClCl -> Cl + O=C=C(OC(F)(F)F)C(Cl)C1CO1
Broken: H-C in O=C=C(CC1CO1)OC(F)(F)F 82.3, Cl-Cl in ClCl 57.8
Formed: H-Cl in Cl 103.0, C-Cl in O=C=C(OC(F)(F)F)C(Cl)C1CO1 64.2
ΔH = 140.1 - 167.2 = -27.1 kcal/mol